Proton affinities (computed, isolated molecules, 298.15 K, ±0.02 eV)

**CS(=O)(=O)CC(=O)CC(O)c1ccc(Cl)cc1**

ion formed: atom | proton affinity (eV)
CS(=O)(=O)CC(=O)CC([OH2+])c1ccc(Cl)cc1: O | 8.889
CS(=O)(=O)CC(=[OH+])CC(O)c1ccc(Cl)cc1: O | 8.823
CS(=O)(=[OH+])CC(=O)CC(O)c1ccc(Cl)cc1: O | 8.702

**Oc1ccncc1C1CC1**

Oc1cc[nH+]cc1C1CC1: N | 10.016
[OH2+]c1ccncc1C1CC1: O | 7.660

**CC(C)CCS(C)=O**

CC(C)CCS(C)=[OH+]: O | 9.355

**CN(C)CC(=O)C=CCc1ccccc1**

C[NH+](C)CC(=O)C=CCc1ccccc1: N | 10.144